Reaction energies, calculated (isolated molecules, 298.15 K, from a machine-learned potential, ±0.7 kcal/mol)

reaction                                                                                                                 type                                                   ΔH (kcal/mol)  ΔG (kcal/mol)
O=Cc1ccc(CO)s1 + O[N+](=O)[O-] (nitric acid) ⇌ O=Cc1sc(CO)cc1[N+](=O)[O-] + O (water)                                    nitration of the aromatic ring with nitric acid        -25.4          -24.0
O=Cc1ccc(CO)s1 + C (methane) ⇌ C=O (formaldehyde) + Cc1ccc(CO)s1                                                         exchange of groups with methane                        12.0           10.3
O=Cc1ccc(CO)s1 + NO (hydroxylamine) ⇌ OCc1ccc(C=NO)s1 + O (water)                                                        oxime formation                                        -12.9          -11.6
O=Cc1ccc(CO)s1 + ClCl (chlorine) ⇌ O=Cc1sc(CO)cc1Cl + Cl (hydrogen chloride)                                             chlorination of the aromatic ring                      -26.9          -26.5
O=Cc1cccs1 (2-formylthiophene) + OO (hydrogen peroxide) ⇌ O=C(O)c1cccs1 (2-carboxythiophene) + O (water)                 oxidation of the C(=O)-H group with hydrogen peroxide  -86.3          -85.0
O=Cc1cccs1 (2-formylthiophene) + CN (methylamine) ⇌ CN=Cc1cccs1 + O (water)                                              imine formation with methylamine                       -5.3           -4.1
O=Cc1cccs1 (2-formylthiophene) + C (methane) ⇌ C=O (formaldehyde) + Cc1cccs1 (2-methylthiophene)                         exchange of groups with methane                        12.9           11.1
O=Cc1cccs1 (2-formylthiophene) + ClCl (chlorine) ⇌ O=Cc1sccc1Cl + Cl (hydrogen chloride)                                 chlorination of the aromatic ring                      -26.9          -26.4
O=[N+]([O-])c1ccc(-c2ccccc2)s1 + O[N+](=O)[O-] (nitric acid) ⇌ O=[N+]([O-])c1cc([N+](=O)[O-])c(-c2ccccc2)s1 + O (water)  nitration of the aromatic ring with nitric acid        -23.1          -21.6
O=[N+]([O-])c1ccc(-c2ccccc2)s1 + 3 [H][H] (hydrogen) ⇌ Nc1ccc(-c2ccccc2)s1 + 2 O (water)                                 reduction of the nitro group with hydrogen             -108.8         -106.0
O=[N+]([O-])c1ccc(-c2ccccc2)s1 + O[N+](=O)[O-] (nitric acid) ⇌ O=[N+]([O-])c1cc(-c2ccccc2)sc1[N+](=O)[O-] + O (water)    nitration of the aromatic ring with nitric acid        -17.9          -16.6
O=[N+]([O-])c1ccc(-c2ccccc2)s1 + ClCl (chlorine) ⇌ O=[N+]([O-])c1ccc(-c2ccc(Cl)cc2)s1 + Cl (hydrogen chloride)           chlorination of the aromatic ring                      -28.9          -28.3
O=[N+]([O-])c1ccc(Cc2ccccc2)s1 + ClCl (chlorine) ⇌ O=[N+]([O-])c1cc(Cl)c(Cc2ccccc2)s1 + Cl (hydrogen chloride)           chlorination of the aromatic ring                      -27.2          -26.4
O=[N+]([O-])c1ccc(Cc2ccccc2)s1 + C (methane) ⇌ Cc1ccc([N+](=O)[O-])s1 + Cc1ccccc1 (toluene)                              exchange of groups with methane                        2.5            -1.1
O=[N+]([O-])c1ccc(Cc2ccccc2)s1 + ClCl (chlorine) ⇌ O=[N+]([O-])c1ccc(C(Cl)c2ccccc2)s1 + Cl (hydrogen chloride)           chlorination of a saturated carbon                     -26.8          -26.0
O=[N+]([O-])c1ccc(Cc2ccccc2)s1 + ClCl (chlorine) ⇌ O=[N+]([O-])c1ccc(Cc2ccccc2Cl)s1 + Cl (hydrogen chloride)             chlorination of the aromatic ring                      -29.7          -28.7
O=[N+]([O-])c1ccc(Cl)s1 + ClCl (chlorine) ⇌ O=[N+]([O-])c1cc(Cl)c(Cl)s1 + Cl (hydrogen chloride)                         chlorination of the aromatic ring                      -25.7          -25.2
O=[N+]([O-])c1ccc(Cl)s1 + 3 [H][H] (hydrogen) ⇌ Nc1ccc(Cl)s1 + 2 O (water)                                               reduction of the nitro group with hydrogen             -109.6         -106.7
O=[N+]([O-])c1ccc(Cl)s1 + O[N+](=O)[O-] (nitric acid) ⇌ O=[N+]([O-])c1cc([N+](=O)[O-])c(Cl)s1 + O (water)                nitration of the aromatic ring with nitric acid        -21.7          -20.4
O=[N+]([O-])c1ccc(Cl)s1 + ClCl (chlorine) ⇌ O=[N+]([O-])c1sc(Cl)cc1Cl + Cl (hydrogen chloride)                           chlorination of the aromatic ring                      -23.1          -22.7
O=[N+]([O-])c1ccc(F)s1 + ClCl (chlorine) ⇌ O=[N+]([O-])c1sc(F)cc1Cl + Cl (hydrogen chloride)                             chlorination of the aromatic ring                      -23.0          -22.6
O=[N+]([O-])c1ccc(F)s1 + O[N+](=O)[O-] (nitric acid) ⇌ O=[N+]([O-])c1cc([N+](=O)[O-])c(F)s1 + O (water)                  nitration of the aromatic ring with nitric acid        -21.1          -19.9
O=[N+]([O-])c1ccc(F)s1 + 3 [H][H] (hydrogen) ⇌ Nc1ccc(F)s1 + 2 O (water)                                                 reduction of the nitro group with hydrogen             -108.6         -105.8
O=[N+]([O-])c1ccc(F)s1 + ClCl (chlorine) ⇌ O=[N+]([O-])c1cc(Cl)c(F)s1 + Cl (hydrogen chloride)                           chlorination of the aromatic ring                      -24.4          -24.0
O=[N+]([O-])c1cccs1 (2-nitrothiophene) + ClCl (chlorine) ⇌ O=[N+]([O-])c1ccc(Cl)s1 + Cl (hydrogen chloride)              chlorination of the aromatic ring                      -24.7          -24.3
O=[N+]([O-])c1cccs1 (2-nitrothiophene) + ClCl (chlorine) ⇌ O=[N+]([O-])c1sccc1Cl + Cl (hydrogen chloride)                chlorination of the aromatic ring                      -23.4          -23.0
O=[N+]([O-])c1cccs1 (2-nitrothiophene) + O[N+](=O)[O-] (nitric acid) ⇌ O=[N+]([O-])c1csc([N+](=O)[O-])c1 + O (water)     nitration of the aromatic ring with nitric acid        -25.9          -24.6
O=[N+]([O-])c1cccs1 (2-nitrothiophene) + O[N+](=O)[O-] (nitric acid) ⇌ O=[N+]([O-])c1ccsc1[N+](=O)[O-] + O (water)       nitration of the aromatic ring with nitric acid        -17.4          -16.2
OCCc1ccc(-c2ccc(F)cc2)s1 + C (methane) ⇌ CCO (ethanol) + Cc1ccc(-c2ccc(F)cc2)s1                                          exchange of groups with methane                        3.9            1.0
OCCc1ccc(-c2ccc(F)cc2)s1 ⇌ C=Cc1ccc(-c2ccc(F)cc2)s1 + O (water)                                                          loss of water                                          6.8            -4.5
OCCc1ccc(-c2ccc(F)cc2)s1 + O[N+](=O)[O-] (nitric acid) ⇌ O=[N+]([O-])c1cc(F)ccc1-c1ccc(CCO)s1 + O (water)                nitration of the aromatic ring with nitric acid        -23.9          -22.4
OCCc1ccc(-c2ccc(F)cc2)s1 + O[N+](=O)[O-] (nitric acid) ⇌ O=[N+]([O-])c1cc(CCO)sc1-c1ccc(F)cc1 + O (water)                nitration of the aromatic ring with nitric acid        -25.5          -23.9